Computed acidities (gas phase, 298.15 K, from a machine-learned potential, ±3 kJ/mol)

CCc1cc(NC(C)=O)cc(C2CC2)c1:

| ion formed | atom | deprotonation enthalpy (kJ/mol) |
| --- | --- | --- |
| CCc1cc([N-]C(C)=O)cc(C2CC2)c1 | N | 1458 |
| [CH2-]C(=O)Nc1cc(CC)cc(C2CC2)c1 | C | 1538 |

CCc1cc(O)cc(F)c1:

| ion formed | atom | deprotonation enthalpy (kJ/mol) |
| --- | --- | --- |
| CCc1cc([O-])cc(F)c1 | O | 1438 |

CCc1cc(OC(C)=O)cc(C(=O)OC)c1:

| ion formed | atom | deprotonation enthalpy (kJ/mol) |
| --- | --- | --- |
| [CH2-]C(=O)Oc1cc(CC)cc(C(=O)OC)c1 | C | 1500 |

CCc1cc(S(C)(=O)=O)cc(S(C)(=O)=O)c1:

| ion formed | atom | deprotonation enthalpy (kJ/mol) |
| --- | --- | --- |
| [CH2-]S(=O)(=O)c1cc(CC)cc(S(C)(=O)=O)c1 | C | 1488 |